Computed reaction enthalpies from bond strengths (isolated molecules, 298.15 K, bond dissociation enthalpies in kJ/mol, from a machine-learned potential, ±2 kJ/mol):

C#CN1CCC(NC(C)=O)CC1=O + hydrogen sulfide (S) -> CC(=O)NS + C#CN1CCCCC1=O: ΔH 63.7 kJ/mol
  broken: N-C in C#CN1CCC(NC(C)=O)CC1=O 399.7, S-H in hydrogen sulfide (S) 380.5
  formed: N-S in CC(=O)NS 303.6, C-H in C#CN1CCCCC1=O 412.9